# Interaction energies (calculated, isolated molecules, molecules kept rigid in the shapes that they have in contact, zero with the same shapes far apart, ±0.1 kcal/mol)

## CO[SiH2]N(C)C and methane (C), Si···C

| distance (Å) | energy (kcal/mol) |
| --- | --- |
| 3.97 | -1.0 |
| 4.17 | -1.7 |
| 4.37 | -1.9 |
| 4.57 | -1.8 |
| 4.77 | -1.6 |
| 5.07 | -1.2 |
| 5.37 | -0.9 |
| 5.87 | -0.5 |
| 6.37 | -0.3 |
| 7.37 | -0.1 |
| 8.37 | -0.1 |
| 10.37 | 0.0 |

## methanol (CO) and hydrogen chloride (Cl), O···Cl

| distance (Å) | energy (kcal/mol) |
| --- | --- |
| 2.70 | -2.0 |
| 2.90 | -5.8 |
| 3.10 | -6.6 |
| 3.30 | -6.2 |
| 3.50 | -5.3 |
| 3.80 | -4.0 |
| 4.10 | -2.9 |
| 4.60 | -1.7 |
| 5.10 | -1.1 |
| 6.10 | -0.5 |
| 7.10 | -0.3 |
| 9.10 | -0.1 |

## C=C(C)[C@@H](C)O and acetone (CC(C)=O), H···O

| distance (Å) | energy (kcal/mol) |
| --- | --- |
| 1.51 | -3.2 |
| 1.71 | -7.4 |
| 1.91 | -8.3 |
| 2.11 | -7.8 |
| 2.31 | -6.9 |
| 2.61 | -5.3 |
| 2.91 | -3.9 |
| 3.41 | -2.4 |
| 3.91 | -1.5 |
| 4.91 | -0.6 |
| 5.91 | -0.3 |
| 7.91 | -0.1 |

## OC(O)S and chloromethane (CCl), H···Cl

| distance (Å) | energy (kcal/mol) |
| --- | --- |
| 2.01 | -2.0 |
| 2.21 | -5.0 |
| 2.41 | -5.6 |
| 2.61 | -5.3 |
| 2.81 | -4.6 |
| 3.11 | -3.5 |
| 3.41 | -2.6 |
| 3.91 | -1.6 |
| 4.41 | -1.0 |
| 5.41 | -0.5 |
| 6.41 | -0.2 |
| 8.41 | -0.1 |

## COCSSC and acetylene (C#C), O···H

| distance (Å) | energy (kcal/mol) |
| --- | --- |
| 1.75 | -1.3 |
| 1.95 | -3.4 |
| 2.15 | -3.9 |
| 2.35 | -3.6 |
| 2.55 | -3.2 |
| 2.85 | -2.4 |
| 3.15 | -1.8 |
| 3.65 | -1.1 |
| 4.15 | -0.7 |
| 5.15 | -0.3 |
| 6.15 | -0.1 |
| 8.15 | 0.0 |

## dimethyl ether (COC) and indole (c1ccc2[nH]ccc2c1), O···H

| distance (Å) | energy (kcal/mol) |
| --- | --- |
| 1.53 | -2.4 |
| 1.73 | -6.5 |
| 1.93 | -7.4 |
| 2.13 | -6.9 |
| 2.33 | -6.0 |
| 2.63 | -4.6 |
| 2.93 | -3.5 |
| 3.43 | -2.2 |
| 3.93 | -1.4 |
| 4.93 | -0.7 |
| 5.93 | -0.4 |
| 7.93 | -0.2 |